## Calculated proton affinities (gas phase, 298.15 K, from a machine-learned potential, ±2 kJ/mol)

### CC(C)(C)n1nnc(C(=O)Nc2csnn2)n1

{"ion_formed": "CC(C)(C)n1nnc(C(=O)Nc2csn[nH+]2)n1", "atom": "N", "proton_affinity_kj_per_mol": 904}
{"ion_formed": "CC(C)(C)n1n[nH+]c(C(=O)Nc2csnn2)n1", "atom": "N", "proton_affinity_kj_per_mol": 881}
{"ion_formed": "CC(C)(C)n1nnc(C(=[OH+])Nc2csnn2)n1", "atom": "O", "proton_affinity_kj_per_mol": 868}
{"ion_formed": "CC(C)(C)n1nnc(C(=O)Nc2cs[nH+]n2)n1", "atom": "N", "proton_affinity_kj_per_mol": 866}
{"ion_formed": "CC(C)(C)n1nnc(C(=O)Nc2csnn2)[nH+]1", "atom": "N", "proton_affinity_kj_per_mol": 828}
{"ion_formed": "CC(C)(C)n1nc(C(=O)Nc2csnn2)n[nH+]1", "atom": "N", "proton_affinity_kj_per_mol": 809}

### CCc1cc(F)c(OC(C)=O)o1

{"ion_formed": "CCc1cc(F)c(OC(C)=[OH+])o1", "atom": "O", "proton_affinity_kj_per_mol": 815}

### COB(O)N(C[Si](C)(C)CB(O)O)C1(C(F)(F)F)CS1

{"ion_formed": "COB(O)[NH+](C[Si](C)(C)CB(O)O)C1(C(F)(F)F)CS1", "atom": "N", "proton_affinity_kj_per_mol": 870}
{"ion_formed": "C[OH+]B(O)N(C[Si](C)(C)CB(O)O)C1(C(F)(F)F)CS1", "atom": "O", "proton_affinity_kj_per_mol": 834}
{"ion_formed": "COB(O)N(C[Si](C)(C)CB(O)[OH2+])C1(C(F)(F)F)CS1", "atom": "O", "proton_affinity_kj_per_mol": 829}
{"ion_formed": "COB([OH2+])N(C[Si](C)(C)CB(O)O)C1(C(F)(F)F)CS1", "atom": "O", "proton_affinity_kj_per_mol": 827}

### CSc1cccc(C=CCF)c1

{"ion_formed": "C[SH+]c1cccc(C=CCF)c1", "atom": "S", "proton_affinity_kj_per_mol": 845}

### N#CC(C#N)CCC(=O)O

{"ion_formed": "N#CC(C#N)CCC(O)=[OH+]", "atom": "O", "proton_affinity_kj_per_mol": 781}
{"ion_formed": "N#CC(C#[NH+])CCC(=O)O", "atom": "N", "proton_affinity_kj_per_mol": 756}
{"ion_formed": "N#CC(C#N)CCC(=O)[OH2+]", "atom": "O", "proton_affinity_kj_per_mol": 710}

### CC(=O)OCNS(=O)(=O)CC1CC1

{"ion_formed": "CC(=[OH+])OCNS(=O)(=O)CC1CC1", "atom": "O", "proton_affinity_kj_per_mol": 869}
{"ion_formed": "CC(=O)[OH+]CNS(=O)(=O)CC1CC1", "atom": "O", "proton_affinity_kj_per_mol": 797}

### CC1CCC(CCO)(CCCc2ccccc2)N1

{"ion_formed": "CC1CCC(CCO)(CCCc2ccccc2)[NH2+]1", "atom": "N", "proton_affinity_kj_per_mol": 1008}

### CC(C)(C)c1ccc(C(=O)O)[nH]1

{"ion_formed": "CC(C)(C)c1ccc(C(O)=[OH+])[nH]1", "atom": "O", "proton_affinity_kj_per_mol": 873}

### O=C(S)C1CO1

{"ion_formed": "[OH+]=C(S)C1CO1", "atom": "O", "proton_affinity_kj_per_mol": 806}
{"ion_formed": "O=C(S)C1C[OH+]1", "atom": "O", "proton_affinity_kj_per_mol": 778}
{"ion_formed": "O=C([SH2+])C1CO1", "atom": "S", "proton_affinity_kj_per_mol": 744}

### CC(=O)c1ccnc(O)n1

{"ion_formed": "CC(=O)c1ccnc(O)[nH+]1", "atom": "N", "proton_affinity_kj_per_mol": 900}
{"ion_formed": "CC(=O)c1cc[nH+]c(O)n1", "atom": "N", "proton_affinity_kj_per_mol": 886}
{"ion_formed": "CC(=[OH+])c1ccnc(O)n1", "atom": "O", "proton_affinity_kj_per_mol": 843}
{"ion_formed": "CC(=O)c1ccnc([OH2+])n1", "atom": "O", "proton_affinity_kj_per_mol": 718}